Computed conformers (isolated molecules, atoms numbered as in the SMILES, hydrogens last, ±0.1 kcal/mol):

COc1ccc(C(=O)CCC(=O)O)cc1

conformer	shape	relative energy (kcal/mol)
1	C1-O2-C3-C4 1°; C5-C6-C7-O8 1°; C6-C7-C9-C10 177°; C7-C9-C10-C11 -68°; C9-C10-C11-O12 -20°	0.00
2	C1-O2-C3-C4 -179°; C5-C6-C7-O8 0°; C6-C7-C9-C10 -177°; C7-C9-C10-C11 68°; C9-C10-C11-O12 20°	0.02
3	C1-O2-C3-C4 180°; C5-C6-C7-O8 0°; C6-C7-C9-C10 -180°; C7-C9-C10-C11 179°; C9-C10-C11-O12 0°	0.44
4	C1-O2-C3-C4 180°; C5-C6-C7-O8 180°; C6-C7-C9-C10 180°; C7-C9-C10-C11 180°; C9-C10-C11-O12 0°	0.48

COc1ccc(C(=O)CCC(=O)[S@@](C)=O)cc1

conformer	shape	relative energy (kcal/mol)
1	C1-O2-C3-C4 0°; C5-C6-C7-O8 0°; C6-C7-C9-C10 -179°; C7-C9-C10-C11 -64°; C9-C10-C11-O12 -28°	0.00
2	C1-O2-C3-C4 179°; C5-C6-C7-O8 0°; C6-C7-C9-C10 -179°; C7-C9-C10-C11 -65°; C9-C10-C11-O12 -27°	0.00
3	C1-O2-C3-C4 -179°; C5-C6-C7-O8 2°; C6-C7-C9-C10 178°; C7-C9-C10-C11 63°; C9-C10-C11-O12 32°	1.71
4	C1-O2-C3-C4 180°; C5-C6-C7-O8 -1°; C6-C7-C9-C10 -180°; C7-C9-C10-C11 65°; C9-C10-C11-O12 23°	1.78
5	C1-O2-C3-C4 1°; C5-C6-C7-O8 -2°; C6-C7-C9-C10 -170°; C7-C9-C10-C11 -40°; C9-C10-C11-O12 140°	2.50

COc1ccc(C(=O)CCC=O)cc1

conformer	shape	relative energy (kcal/mol)
1	C1-O2-C3-C4 -179°; C5-C6-C7-O8 -176°; C6-C7-C9-C10 171°; C7-C9-C10-C11 -69°; C9-C10-C11-O12 -12°	0.00
2	C1-O2-C3-C4 -1°; C5-C6-C7-O8 -177°; C6-C7-C9-C10 172°; C7-C9-C10-C11 -70°; C9-C10-C11-O12 -12°	0.01
3	C1-O2-C3-C4 -180°; C5-C6-C7-O8 1°; C6-C7-C9-C10 180°; C7-C9-C10-C11 179°; C9-C10-C11-O12 0°	0.19
4	C1-O2-C3-C4 0°; C5-C6-C7-O8 0°; C6-C7-C9-C10 180°; C7-C9-C10-C11 -180°; C9-C10-C11-O12 0°	0.24

CP(C)C(=O)CCC(=O)B(O)O

conformer	shape	relative energy (kcal/mol)
1	C1-P2-C4-O5 -134°; P2-C4-C6-C7 167°; C4-C6-C7-C8 61°; C6-C7-C8-O9 46°; C7-C8-B10-O11 -6°; hydrogen bond O12-H···O9 2.28 Å	0.00
2	C1-P2-C4-O5 118°; P2-C4-C6-C7 -59°; C4-C6-C7-C8 79°; C6-C7-C8-O9 43°; C7-C8-B10-O11 180°; hydrogen bond O11-H···O9 2.29 Å	1.92
3	C1-P2-C4-O5 124°; P2-C4-C6-C7 112°; C4-C6-C7-C8 58°; C6-C7-C8-O9 89°; C7-C8-B10-O11 -10°	2.08

CP(C)C(=O)CCC(=O)Br

conformer	shape	relative energy (kcal/mol)
1	C1-P2-C4-O5 123°; P2-C4-C6-C7 160°; C4-C6-C7-C8 -68°; C6-C7-C8-O9 -1°	0.00
2	C1-P2-C4-O5 -135°; P2-C4-C6-C7 168°; C4-C6-C7-C8 177°; C6-C7-C8-O9 1°	1.14

CP(C)C(=O)CCC(=O)C#N

conformer	shape	relative energy (kcal/mol)
1	C1-P2-C4-O5 124°; P2-C4-C6-C7 162°; C4-C6-C7-C8 -67°; C6-C7-C8-O9 -3°	0.00
2	C1-P2-C4-O5 -29°; P2-C4-C6-C7 178°; C4-C6-C7-C8 67°; C6-C7-C8-O9 18°	0.14
3	C1-P2-C4-O5 31°; P2-C4-C6-C7 -168°; C4-C6-C7-C8 68°; C6-C7-C8-O9 14°	0.75